Conformers, computed (gas phase, atoms numbered as in the SMILES, hydrogens last, ±0.4 kJ/mol)

**CC(C)[C@H]1C[C@H]2CCCCC[C@@H]2c2cnncc21**

conformer	shape	energy above the lowest (kJ/mol)
1	C1-C2-C4-C5 67°	0.00
2	C1-C2-C4-C5 -68°	4.35
3	C1-C2-C4-C5 162°	8.79
4	C1-C2-C4-C5 153°	8.82
5	C1-C2-C4-C5 60°	12.89

**CC(C)[C@H]1C[C@@H]2CCCCC[C@H]2c2cnncc21**

conformer	shape	energy above the lowest (kJ/mol)
1	C1-C2-C4-C5 173°	0.00
2	C1-C2-C4-C5 65°	5.56
3	C1-C2-C4-C5 -97°	8.35
4	C1-C2-C4-C5 74°	12.06

**CC(C)[C@H]1C[C@@H]2CCCCC[C@@H]2c2cnncc21**

conformer	shape	energy above the lowest (kJ/mol)
1	C1-C2-C4-C5 49°	0.00
2	C1-C2-C4-C5 -67°	6.26
3	C1-C2-C4-C5 163°	8.86
4	C1-C2-C4-C5 -69°	9.15
5	C1-C2-C4-C5 49°	12.64

**O=C(O)[C@]12CCC[C@H]1CC[C@H]2Oc1ccccc1**

conformer	shape	energy above the lowest (kJ/mol)
1	O1-C2-O3-H19 0°; O1-C2-C4-C5 -162°; C10-C11-O12-C13 -173°; C11-O12-C13-C14 16°	0.00
2	O1-C2-O3-H19 0°; O1-C2-C4-C5 6°; C10-C11-O12-C13 -81°; C11-O12-C13-C14 2°	4.56
3	O1-C2-O3-H19 0°; O1-C2-C4-C5 -128°; C10-C11-O12-C13 -78°; C11-O12-C13-C14 176°	5.95
4	O1-C2-O3-H19 0°; O1-C2-C4-C5 -139°; C10-C11-O12-C13 -77°; C11-O12-C13-C14 176°	9.29
5	O1-C2-O3-H19 -1°; O1-C2-C4-C5 7°; C10-C11-O12-C13 -172°; C11-O12-C13-C14 27°	10.98